Conformers (computed, isolated molecules, atoms numbered as in the SMILES, hydrogens last, machine-learned potential, ±0.1 kcal/mol)

**CC(=O)O[C@H](C=O)/C=C/[C@@H]1CO1**

| conformer | shape | energy above the lowest (kcal/mol) |
| --- | --- | --- |
| 1 | C1-C2-O4-C5 173°; C2-O4-C5-C6 -70°; O4-C5-C6-O7 -9°; O4-C5-C8-C9 -131°; C8-C9-C10-C11 -151° | 0.00 |
| 2 | C1-C2-O4-C5 -179°; C2-O4-C5-C6 -66°; O4-C5-C6-O7 167°; O4-C5-C8-C9 0°; C8-C9-C10-C11 68° | 0.65 |
| 3 | C1-C2-O4-C5 -180°; C2-O4-C5-C6 -65°; O4-C5-C6-O7 167°; O4-C5-C8-C9 -137°; C8-C9-C10-C11 69° | 0.95 |
| 4 | C1-C2-O4-C5 175°; C2-O4-C5-C6 57°; O4-C5-C6-O7 -162°; O4-C5-C8-C9 -114°; C8-C9-C10-C11 66° | 1.70 |

**CC(=O)O[C@H](C=O)/C=C\[C@@H]1CO1**

| conformer | shape | energy above the lowest (kcal/mol) |
| --- | --- | --- |
| 1 | C1-C2-O4-C5 173°; C2-O4-C5-C6 -73°; O4-C5-C6-O7 -4°; O4-C5-C8-C9 -160°; C8-C9-C10-C11 60° | 0.00 |
| 2 | C1-C2-O4-C5 -176°; C2-O4-C5-C6 -146°; O4-C5-C6-O7 -146°; O4-C5-C8-C9 -112°; C8-C9-C10-C11 -140° | 0.74 |
| 3 | C1-C2-O4-C5 -174°; C2-O4-C5-C6 59°; O4-C5-C6-O7 21°; O4-C5-C8-C9 -163°; C8-C9-C10-C11 72° | 1.87 |

**CC(=O)O[C@H](C=O)/C=C/CC#N**

| conformer | shape | energy above the lowest (kcal/mol) |
| --- | --- | --- |
| 1 | C1-C2-O4-C5 173°; C2-O4-C5-C6 -74°; O4-C5-C6-O7 -2°; O4-C5-C8-C9 2°; C8-C9-C10-C11 -1° | 0.00 |
| 2 | C1-C2-O4-C5 174°; C2-O4-C5-C6 -72°; O4-C5-C6-O7 -5°; O4-C5-C8-C9 -134°; C8-C9-C10-C11 0° | 0.37 |
| 3 | C1-C2-O4-C5 -176°; C2-O4-C5-C6 -151°; O4-C5-C6-O7 -152°; O4-C5-C8-C9 -113°; C8-C9-C10-C11 -5° | 0.69 |
| 4 | C1-C2-O4-C5 174°; C2-O4-C5-C6 -71°; O4-C5-C6-O7 -8°; O4-C5-C8-C9 -134°; C8-C9-C10-C11 122° | 0.96 |
| 5 | C1-C2-O4-C5 174°; C2-O4-C5-C6 -71°; O4-C5-C6-O7 -9°; O4-C5-C8-C9 -133°; C8-C9-C10-C11 -123° | 1.04 |